Proton affinities, calculated (gas phase, 298.15 K, ±0.4 kcal/mol):

FC(F)CN=C=S

ion formed: atom; proton affinity (kcal/mol)
FC(F)C[NH+]=C=S: N; 188.8
FC(F)CN=C=[SH+]: S; 185.0

N#CCCN=C=S

N#CCC[NH+]=C=S: N; 189.2
[NH+]#CCCN=C=S: N; 187.2
N#CCCN=C=[SH+]: S; 186.4

N#CCN=C=S

N#CC[NH+]=C=S: N; 182.5
[NH+]#CCN=C=S: N; 180.4
N#CCN=C=[SH+]: S; 176.8

NC(=O)CN=C=S

NC(=[OH+])CN=C=S: O; 204.7
NC(=O)C[NH+]=C=S: N; 197.8
NC(=O)CN=C=[SH+]: S; 189.7

NCCN=C=S

[NH3+]CCN=C=S: N; 214.7
NCC[NH+]=C=S: N; 202.8
NCCN=C=[SH+]: S; 194.5

O=CCN=C=S

O=CC[NH+]=C=S: N; 192.8
O=CCN=C=[SH+]: S; 187.1
[OH+]=CCN=C=S: O; 186.6